Calculated conformers (isolated molecules, atoms numbered as in the SMILES, hydrogens last, machine-learned potential, ±0.4 kJ/mol)

OC/C=N/CC1CC1:

conformer	shape	ΔE (kJ/mol)
1	H9-O1-C2-C3 0°; O1-C2-C3-N4 0°; C3-N4-C5-C6 -116°; N4-C5-C6-C7 84°; hydrogen bond O1-H···N4 2.03 Å	0.00
2	H9-O1-C2-C3 0°; O1-C2-C3-N4 0°; C3-N4-C5-C6 -120°; N4-C5-C6-C7 -83°; hydrogen bond O1-H···N4 2.03 Å	1.23
3	H9-O1-C2-C3 2°; O1-C2-C3-N4 -1°; C3-N4-C5-C6 -126°; N4-C5-C6-C7 34°; hydrogen bond O1-H···N4 2.04 Å	2.47

OC/C=N/CF:

conformer	shape	ΔE (kJ/mol)
1	H7-O1-C2-C3 0°; O1-C2-C3-N4 0°; C3-N4-C5-F6 0°; hydrogen bond O1-H···N4 2.05 Å	0.00
2	H7-O1-C2-C3 67°; O1-C2-C3-N4 -127°; C3-N4-C5-F6 -1°	13.71
3	H7-O1-C2-C3 -75°; O1-C2-C3-N4 -137°; C3-N4-C5-F6 0°	17.96

OC/C=N\CF:

conformer	shape	ΔE (kJ/mol)
1	H7-O1-C2-C3 -180°; O1-C2-C3-N4 -180°; C3-N4-C5-F6 0°	0.00
2	H7-O1-C2-C3 75°; O1-C2-C3-N4 -64°; C3-N4-C5-F6 -4°	2.76
3	H7-O1-C2-C3 68°; O1-C2-C3-N4 -175°; C3-N4-C5-F6 179°	9.87
4	H7-O1-C2-C3 179°; O1-C2-C3-N4 0°; C3-N4-C5-F6 179°	11.47
5	H7-O1-C2-C3 -69°; O1-C2-C3-N4 -44°; C3-N4-C5-F6 -161°	11.76

OCC/C=N/CBr:

conformer	shape	ΔE (kJ/mol)
1	H8-O1-C2-C3 65°; O1-C2-C3-C4 -63°; C2-C3-C4-N5 5°; C4-N5-C6-Br7 -112°; hydrogen bond O1-H···N5 2.17 Å	0.00
2	H8-O1-C2-C3 -66°; O1-C2-C3-C4 64°; C2-C3-C4-N5 -8°; C4-N5-C6-Br7 -111°; hydrogen bond O1-H···N5 2.16 Å	0.42
3	H8-O1-C2-C3 -180°; O1-C2-C3-C4 -180°; C2-C3-C4-N5 1°; C4-N5-C6-Br7 112°	11.67
4	H8-O1-C2-C3 176°; O1-C2-C3-C4 -63°; C2-C3-C4-N5 -117°; C4-N5-C6-Br7 -110°	12.01
5	H8-O1-C2-C3 57°; O1-C2-C3-C4 57°; C2-C3-C4-N5 -124°; C4-N5-C6-Br7 111°	13.60

OCC/C=N\CF:

conformer	shape	ΔE (kJ/mol)
1	H8-O1-C2-C3 -175°; O1-C2-C3-C4 60°; C2-C3-C4-N5 88°; C4-N5-C6-F7 -6°	0.00
2	H8-O1-C2-C3 68°; O1-C2-C3-C4 176°; C2-C3-C4-N5 86°; C4-N5-C6-F7 -7°	0.24
3	H8-O1-C2-C3 -72°; O1-C2-C3-C4 63°; C2-C3-C4-N5 -103°; C4-N5-C6-F7 180°	0.53
4	H8-O1-C2-C3 -69°; O1-C2-C3-C4 65°; C2-C3-C4-N5 -110°; C4-N5-C6-F7 -55°	5.20
5	H8-O1-C2-C3 180°; O1-C2-C3-C4 177°; C2-C3-C4-N5 103°; C4-N5-C6-F7 -175°	5.46

OCC/C=N\CS:

conformer	shape	ΔE (kJ/mol)
1	H8-O1-C2-C3 174°; O1-C2-C3-C4 -67°; C2-C3-C4-N5 104°; C4-N5-C6-S7 84°; N5-C6-S7-H16 56°	0.00
2	H8-O1-C2-C3 -174°; O1-C2-C3-C4 68°; C2-C3-C4-N5 -121°; C4-N5-C6-S7 95°; N5-C6-S7-H16 -60°	0.14
3	H8-O1-C2-C3 173°; O1-C2-C3-C4 -64°; C2-C3-C4-N5 -116°; C4-N5-C6-S7 78°; N5-C6-S7-H16 57°	1.23
4	H8-O1-C2-C3 -72°; O1-C2-C3-C4 -175°; C2-C3-C4-N5 -114°; C4-N5-C6-S7 76°; N5-C6-S7-H16 58°	1.88
5	H8-O1-C2-C3 -63°; O1-C2-C3-C4 -172°; C2-C3-C4-N5 -100°; C4-N5-C6-S7 -86°; N5-C6-S7-H16 -56°	4.72